## Enthalpies of isomers, computed (gas phase, 298.15 K)

### C13H22O2S (±3 kJ/mol)

isomer: enthalpy above the lowest of these (kJ/mol)
CCO[C@@H]1CC[C@@H](C[C@]2(C(C)=O)CS2)CC1: 115
COC(=O)[C@H]1CC[C@H]2CS[C@H](C(C)(C)C)[C@H]21: 0

### C4H7F2NOS (±0.8 kJ/mol)

CSC/C(=N/O)C(F)F: 7
CSC/C(=N\O)C(F)F: 0

### C5H10N2Si (±0.8 kJ/mol)

C/N=C(/C[SiH3])CC#N: 9
C/N=C(\C[SiH3])CC#N: 0

### C9H20O2Si (±2 kJ/mol)

C[Si](C)(C)COCOCC1CC1: 158
CCO[C@H]1CO[C@H]([Si](C)(C)C)C1: 72
CCO[C@H]1OCC[C@H]1[Si](C)(C)C: 25
C[Si](C)(C)[C@]1(CO)CC[C@@H](O)C1: 0

### C6H10N2 (±0.8 kJ/mol)

CN(C)/C=C\CC#N: 21
CN(C)/C=C/CC#N: 0

### C6H13BrNP (±0.8 kJ/mol)

CN(/C=C\P(C)C)CBr: 14
CN(/C=C/P(C)C)CBr: 0

### C8H11NO4 (±1 kJ/mol)

COC(=O)CC(=O)/C=C\CC(N)=O: 5
COC(=O)CC(=O)/C=C/CC(N)=O: 0

### C15H13NO (±1.1 kJ/mol)

C(=C/C=C\c1ccco1)/C=C\c1ccncc1: 20
C(/C=C\c1ccncc1)=C/C=C/c1ccco1: 11
C(/C=C\c1ccco1)=C/C=C/c1ccncc1: 9
C(=C/C=C/c1ccco1)/C=C/c1ccncc1: 0